Conformers, calculated (gas phase, atoms numbered as in the SMILES, hydrogens last, ±0.004 eV)

O=C(Cc1nnno1)[C@@H]1CNCc2ccoc21:

| conformer | shape | relative energy (eV) |
| --- | --- | --- |
| 1 | O1-C2-C3-C4 119°; C2-C3-C4-N5 -43°; O1-C2-C9-C10 -52° | 0.000 |
| 2 | O1-C2-C3-C4 3°; C2-C3-C4-N5 -106°; O1-C2-C9-C10 11° | 0.058 |
| 3 | O1-C2-C3-C4 -1°; C2-C3-C4-N5 103°; O1-C2-C9-C10 9° | 0.065 |
| 4 | O1-C2-C3-C4 -101°; C2-C3-C4-N5 -82°; O1-C2-C9-C10 13° | 0.096 |

O=C(Cc1nnns1)[C@@H]1CO[C@@H]2CCCC[C@@H]21:

| conformer | shape | relative energy (eV) |
| --- | --- | --- |
| 1 | O1-C2-C3-C4 19°; C2-C3-C4-N5 159°; O1-C2-C9-C10 10°; O11 on C12 axial; C9 on C17 equatorial | 0.000 |
| 2 | O1-C2-C3-C4 22°; C2-C3-C4-N5 157°; O1-C2-C9-C10 10°; O11 on C12 axial; C9 on C17 equatorial | 0.000 |
| 3 | O1-C2-C3-C4 -73°; C2-C3-C4-N5 -106°; O1-C2-C9-C10 6°; O11 on C12 axial; C9 on C17 equatorial | 0.082 |
| 4 | O1-C2-C3-C4 139°; C2-C3-C4-N5 -78°; O1-C2-C9-C10 21°; O11 on C12 axial; C9 on C17 equatorial | 0.105 |

O=C(Cc1nnns1)[C@@H]1CO[C@@H]2CCCC[C@H]21:

| conformer | shape | relative energy (eV) |
| --- | --- | --- |
| 1 | O1-C2-C3-C4 12°; C2-C3-C4-N5 167°; O1-C2-C9-C10 33°; O11 on C12 equatorial; C9 on C17 equatorial | 0.000 |
| 2 | O1-C2-C3-C4 55°; C2-C3-C4-N5 130°; O1-C2-C9-C10 15°; O11 on C12 equatorial; C9 on C17 equatorial | 0.027 |
| 3 | O1-C2-C3-C4 116°; C2-C3-C4-N5 89°; O1-C2-C9-C10 53°; O11 on C12 equatorial; C9 on C17 equatorial | 0.047 |
| 4 | O1-C2-C3-C4 99°; C2-C3-C4-N5 93°; O1-C2-C9-C10 109°; O11 on C12 equatorial; C9 on C17 equatorial | 0.084 |
| 5 | O1-C2-C3-C4 100°; C2-C3-C4-N5 97°; O1-C2-C9-C10 101°; O11 on C12 equatorial; C9 on C17 equatorial | 0.084 |